## Reaction enthalpies from bond strengths, computed (gas phase, 298.15 K, bond dissociation enthalpies in kJ/mol, ±2 kJ/mol)

CC(=O)Cc1ccc(S)s1 + ClCl -> CC(=O)C(Cl)c1ccc(S)s1 + Cl: ΔH -109.8 kJ/mol
  broken: C-H in CC(=O)Cc1ccc(S)s1 331.8, Cl-Cl in ClCl 242.0
  formed: C-Cl in CC(=O)C(Cl)c1ccc(S)s1 252.5, H-Cl in Cl 431.1